Calculated positions (Å) and forces (eV/Å, ±0.009), a distorted molecule. Atoms in the order of the SMILES, hydrogens last

**CC[C@](N)(O)B(O)O**

Energy above the relaxed shape: 0.221 eV

atom x y z Fx Fy Fz
C1 0.594 -0.404 -1.892 1.333 -0.646 0.646
C2 0.026 0.709 -1.055 1.056 -0.268 1.327
C3 0.198 0.454 0.464 -1.202 -0.842 0.564
N4 -0.406 1.570 1.181 -0.265 0.306 -2.340
O5 1.569 0.317 0.831 0.149 0.299 -0.265
B6 -0.648 -0.849 0.910 0.073 0.021 -0.634
O7 -1.981 -0.789 1.152 -0.378 2.042 0.230
O8 -0.008 -2.047 0.922 -0.065 -0.669 0.353
H9 0.071 -1.353 -1.759 -0.080 0.131 -0.049
H10 1.674 -0.596 -1.637 -1.059 0.252 -0.141
H11 0.576 -0.126 -2.918 -0.109 0.072 -0.939
H12 -1.009 0.883 -1.276 -0.494 0.222 -0.086
H13 0.615 1.608 -1.193 -0.054 0.416 -0.467
H14 -0.026 2.436 0.810 -0.127 0.024 0.040
H15 -0.131 1.531 2.110 0.559 -0.103 2.098
H16 1.767 -0.615 0.939 -0.044 -0.100 -0.046
H17 -2.224 0.190 1.180 0.401 -1.776 -0.069
H18 -0.561 -2.797 1.204 0.308 0.618 -0.224